Distorted molecules: calculated positions (Å) and forces (kcal/mol/Å, ±0.2); atoms in the order of the SMILES, hydrogens last

N[C@H]1C(=O)OC[C@H]1CF

Energy above the relaxed shape: 20.0 kcal/mol

atom x y z Fx Fy Fz
N1 -0.370 -1.646 1.107 -1.6 -12.5 -14.9
C2 0.211 -0.959 -0.089 1.3 -30.4 76.9
C3 -0.788 -0.795 -1.129 -21.9 -0.8 -50.6
O4 -1.675 -1.534 -1.420 -20.3 -23.4 9.4
O5 -0.561 0.276 -1.890 38.7 38.6 21.7
C6 0.577 1.052 -1.251 -28.3 -86.0 26.4
C7 0.627 0.427 0.247 51.1 63.4 -73.0
C8 -0.246 1.281 1.136 -48.8 -47.9 -21.1
F9 0.121 2.575 1.193 10.5 17.8 -7.8
H10 0.344 -2.203 1.609 -16.9 10.4 -15.4
H11 -1.116 -2.274 0.758 16.9 8.0 9.7
H12 1.032 -1.565 -0.483 2.3 8.8 -6.6
H13 1.433 0.883 -1.839 26.9 -14.7 -12.6
H14 0.366 2.041 -1.327 -23.4 65.0 3.9
H15 1.695 0.478 0.557 -17.6 0.7 3.5
H16 -1.355 1.179 0.850 36.0 8.0 5.7
H17 -0.124 0.819 2.064 -5.0 -5.1 44.6

CS/C=C\C=C/N

Energy above the relaxed shape: 98.5 kcal/mol

atom x y z Fx Fy Fz
C1 -0.461 2.711 2.187 241.3 76.2 -44.2
S2 -0.204 2.223 0.507 -33.2 -58.8 -4.7
C3 -0.614 0.333 0.781 8.0 152.5 21.2
C4 -0.240 -0.547 -0.052 15.1 -129.7 -5.5
C5 0.651 -0.487 -1.188 -25.4 107.5 67.9
C6 0.883 -1.351 -2.060 -149.5 -182.3 84.3
N7 0.358 -2.713 -1.911 133.4 64.2 -25.0
H8 0.484 2.155 2.768 -50.0 38.2 -25.4
H9 -1.184 2.504 2.766 -142.9 -29.4 75.3
H10 -0.122 3.915 2.168 -28.7 -74.8 9.3
H11 -1.069 0.226 1.724 -15.2 -9.8 16.0
H12 -0.520 -1.566 0.456 15.2 29.3 -40.5
H13 1.160 0.412 -1.414 6.3 29.1 10.9
H14 1.473 -1.406 -2.762 140.5 16.2 -160.8
H15 -0.430 -2.965 -1.564 -147.0 -1.9 108.1
H16 0.207 -3.294 -2.651 32.2 -26.5 -86.9

C=CO[C@H](/C=C/Cl)[S@@](C)=O

Energy above the relaxed shape: 33.5 kcal/mol

atom x y z Fx Fy Fz
C1 1.470 -2.311 -0.721 -66.8 -54.3 61.9
C2 0.266 -2.296 -0.021 36.2 64.5 -50.3
O3 -0.572 -1.107 0.045 34.4 -32.0 -7.6
C4 -0.120 0.041 -0.762 -25.9 7.0 137.4
C5 0.921 0.914 0.008 -74.7 45.8 -163.3
C6 1.389 0.723 1.158 12.2 -37.0 60.9
Cl7 2.447 1.761 1.862 38.0 36.8 30.0
S8 -1.731 0.961 -1.072 -12.3 -117.1 42.5
C9 -2.179 1.297 0.655 83.5 -22.7 3.1
O10 -1.324 2.142 -1.709 26.5 105.3 -45.8
H11 1.969 -1.498 -1.131 11.6 29.9 -15.9
H12 1.974 -3.281 -0.683 -1.2 10.5 -4.0
H13 -0.141 -3.167 0.476 -5.5 8.4 -0.6
H14 0.241 -0.316 -1.625 27.1 -21.6 -80.1
H15 1.110 1.877 -0.591 0.4 -34.5 24.6
H16 1.160 -0.139 1.715 -5.4 -22.0 15.6
H17 -3.056 1.788 0.530 -64.1 33.7 1.1
H18 -1.387 1.983 1.031 -14.2 -10.9 0.4
H19 -2.255 0.372 1.249 0.1 10.3 -9.7